**Reaction enthalpies from bond strengths (calculated, isolated molecules, 298.15 K, bond dissociation enthalpies in kcal/mol, ±0.5 kcal/mol)**

CN(C)CC(CC(=O)O)C(=O)O + hydrogen peroxide, OO → CN(C)CC(O)CC(=O)O + O=C(O)O; broken C-C in CN(C)CC(CC(=O)O)C(=O)O 91.0, O-O in hydrogen peroxide, OO 50.1; formed C-O in CN(C)CC(O)CC(=O)O 95.4, C-O in O=C(O)O 111.2; ΔH 141.1 - 206.6 = -65.5 kcal/mol

CN(C)CC(F)C(=O)O + methane, C → fluoromethane, CF + CN(C)CCC(=O)O; broken F-C in CN(C)CC(F)C(=O)O 103.8, C-H in methane, C 104.7; formed F-C in fluoromethane, CF 110.3, C-H in CN(C)CCC(=O)O 95.2; ΔH 208.5 - 205.5 = 3.0 kcal/mol

CN(C)CCC(=O)O + water, O → O=C(O)CCO + dimethylamine, CNC; broken C-N in CN(C)CCC(=O)O 80.9, O-H in water, O 118.6; formed C-O in O=C(O)CCO 96.2, N-H in dimethylamine, CNC 93.8; ΔH 199.5 - 190.0 = 9.5 kcal/mol